## Reaction energies, computed (gas phase, 298.15 K, ±0.04 eV)

reaction: type | reaction enthalpy (eV)
O=C(O)c1ccncc1Cc1ccccc1 + methylamine, CN -> CNC(=O)c1ccncc1Cc1ccccc1 + water, O: condensation of the acid with methylamine | -0.385
O=C(O)c1ccncc1Cc1ccccc1 + chlorine, ClCl -> O=C(O)c1cc(Cl)ncc1Cc1ccccc1 + hydrogen chloride, Cl: chlorination of the aromatic ring | -1.310
O=C(O)c1ccncc1F + methylamine, CN -> CNC(=O)c1ccncc1F + water, O: condensation of the acid with methylamine | -0.458
O=C(O)c1ccncc1F + methanol, CO -> COC(=O)c1ccncc1F + water, O: esterification with methanol | -0.235
O=C(O)c1ccncc1[N+](=O)[O-] + methanol, CO -> COC(=O)c1ccncc1[N+](=O)[O-] + water, O: esterification with methanol | -0.273
O=C(O)c1ccncc1[N+](=O)[O-] + methylamine, CN -> CNC(=O)c1ccncc1[N+](=O)[O-] + water, O: condensation of the acid with methylamine | -0.380
O=C(O)c1cnccc1-c1ccccc1 + chlorine, ClCl -> O=C(O)c1c(-c2ccccc2)ccnc1Cl + hydrogen chloride, Cl: chlorination of the aromatic ring | -1.224
O=C(O)c1cnccc1-c1ccccc1 + nitric acid, O[N+](=O)[O-] -> O=C(O)c1cnccc1-c1cccc([N+](=O)[O-])c1 + water, O: nitration of the aromatic ring with nitric acid | -1.307